Enthalpies of homolysis, calculated (isolated molecules, 298.15 K, ±0.02 eV)

C#Cc1cc(C=C)cc(CN)c1

bond: radicals formed; enthalpy of homolysis (eV)
C-C: [C]#C + C=Cc1c[c]cc(CN)c1; 6.059
C-H: [C]#Cc1cc(C=C)cc(CN)c1 + [H]; 5.647
C-C: C#Cc1c[c]cc(CN)c1 + [CH]=C; 5.024
C-H: C#Cc1[c]c(CN)cc(C=C)c1 + [H]; 4.950
C-H: C#Cc1[c]c(C=C)cc(CN)c1 + [H]; 4.926
C-H: C#Cc1cc(C=C)[c]c(CN)c1 + [H]; 4.879
C-H: [CH]=Cc1cc(C#C)cc(CN)c1 + [H]; 4.813
C-H: C#Cc1cc([C]=C)cc(CN)c1 + [H]; 4.493
N-H: C#Cc1cc(C=C)cc(C[NH])c1 + [H]; 4.349
C-C: C#Cc1c[c]cc(C=C)c1 + [CH2]N; 4.146
C-H: C#Cc1cc([CH]N)cc(C=C)c1 + [H]; 3.474
C-N: C#Cc1cc([CH2])cc(C=C)c1 + [NH2]; 3.183

C#Cc1cc(C=C)cc(OC)c1

C-C: [C]#C + C=Cc1c[c]cc(OC)c1; 6.048
C-H: [C]#Cc1cc(C=C)cc(OC)c1 + [H]; 5.649
C-C: C#Cc1c[c]cc(OC)c1 + [CH]=C; 5.034
C-H: C#Cc1[c]c(C=C)cc(OC)c1 + [H]; 4.959
C-H: C#Cc1[c]c(OC)cc(C=C)c1 + [H]; 4.955
C-H: C#Cc1cc(C=C)[c]c(OC)c1 + [H]; 4.881
C-H: [CH]=Cc1cc(C#C)cc(OC)c1 + [H]; 4.809
C-H: C#Cc1cc([C]=C)cc(OC)c1 + [H]; 4.493
C-O: C#Cc1c[c]cc(C=C)c1 + C[O]; 4.427
C-H: C#Cc1cc(C=C)cc(O[CH2])c1 + [H]; 4.244
C-O: C#Cc1cc([O])cc(C=C)c1 + [CH3]; 2.866